Reaction enthalpies from bond strengths, calculated (isolated molecules, 298.15 K, bond dissociation enthalpies in kcal/mol, ±0.6 kcal/mol)

CSCC(=O)NCc1ccccc1 + ammonia (N) → CSCC(=O)NCN + benzene (c1ccccc1): ΔH 8.8 kcal/mol
  broken: C-C in CSCC(=O)NCc1ccccc1 96.8, N-H in ammonia (N) 107.2
  formed: C-N in CSCC(=O)NCN 82.6, C-H in benzene (c1ccccc1) 112.6

COC(=O)CNC(=O)c1cccc(CO)c1 + methane (C) → COC(=O)CNC(C)=O + benzyl alcohol (OCc1ccccc1): ΔH 5.1 kcal/mol
  broken: C-C in COC(=O)CNC(=O)c1cccc(CO)c1 102.1, C-H in methane (C) 104.7
  formed: C-C in COC(=O)CNC(C)=O 89.2, C-H in benzyl alcohol (OCc1ccccc1) 112.5